Enthalpies of isomers of C9H10O, calculated (gas phase, 298.15 K, ±0.009 eV)

| isomer | enthalpy above the lowest of these (eV) |
| --- | --- |
| CO[C@@H]1C=CC2=CC=C[C@@H]21 | 0.092 |
| CO[C@@H]1C=CC2=CC=C[C@H]21 | 0.000 |